## Electron affinities of radicals (computed, gas phase, 298.15 K, ±2 kJ/mol)

radical	anion	electron affinity (kJ/mol)
NCCNC(=O)N[CH]C(=O)O	NCCNC(=O)N[CH-]C(=O)O	155.1
NC(=O)[CH]NC(=O)NCc1ccccc1	NC(=O)[CH-]NC(=O)NCc1ccccc1	161.6
NCCNC(=O)N[CH]C(N)=O	NCCNC(=O)N[CH-]C(N)=O	179.0
NC(=O)[CH]NC(=O)NC[N+](=O)[O-]	NC(=O)[CH-]NC(=O)NC[N+](=O)[O-]	200.4
NCCNC(=O)[N]CC(N)=O	NCCNC(=O)[N-]CC(N)=O	290.2
NCC[N]C(=O)NCC(N)=O	NCC[N-]C(=O)NCC(N)=O	294.5
NC(=O)C[N]C(=O)NCc1ccccc1	NC(=O)C[N-]C(=O)NCc1ccccc1	299.2
NC(=O)CNC(=O)[N]Cc1ccccc1	NC(=O)CNC(=O)[N-]Cc1ccccc1	300.1
[NH]C(=O)CNC(=O)NCCN	[NH-]C(=O)CNC(=O)NCCN	322.6
NCCNC(=O)[N]CC(=O)O	NCCNC(=O)[N-]CC(=O)O	323.1
NCC[N]C(=O)NCC(=O)O	NCC[N-]C(=O)NCC(=O)O	324.2
[NH]C(=O)CNC(=O)NCc1ccccc1	[NH-]C(=O)CNC(=O)NCc1ccccc1	326.5
NC(=O)C[N]C(=O)NC[N+](=O)[O-]	NC(=O)C[N-]C(=O)NC[N+](=O)[O-]	342.7
NC(=O)CNC(=O)[N]C[N+](=O)[O-]	NC(=O)CNC(=O)[N-]C[N+](=O)[O-]	363.6
[NH]C(=O)CNC(=O)NC[N+](=O)[O-]	[NH-]C(=O)CNC(=O)NC[N+](=O)[O-]	375.3
NCCNC(=O)NCC([O])=O	NCCNC(=O)NCC(=O)[O-]	400.2